# Enthalpies of isomers (calculated, gas phase, 298.15 K, from a machine-learned potential, ±0.2 kcal/mol)

## C10H16ClFS

{"isomer": "CS[C@@]12CCCC[C@H]1C[C@](F)(Cl)C2", "relative_enthalpy_kcal_per_mol": 2.0}
{"isomer": "CS[C@@]12CCCC[C@H]1C[C@@](F)(Cl)C2", "relative_enthalpy_kcal_per_mol": 1.8}
{"isomer": "CS[C@@]12CCCC[C@@H]1C[C@@](F)(Cl)C2", "relative_enthalpy_kcal_per_mol": 0.3}
{"isomer": "CS[C@@]12CCCC[C@@H]1C[C@](F)(Cl)C2", "relative_enthalpy_kcal_per_mol": 0.0}

## C12H15F2OP

{"isomer": "CP(C)[C@@H]1C[C@H](C(F)F)c2ccccc2O1", "relative_enthalpy_kcal_per_mol": 0.6}
{"isomer": "CP(C)[C@@H]1C[C@@H](C(F)F)c2ccccc2O1", "relative_enthalpy_kcal_per_mol": 0.0}

## C7H9ClO2S

{"isomer": "C=C[C@@H](S/C=C/Cl)C(=O)OC", "relative_enthalpy_kcal_per_mol": 1.0}
{"isomer": "C=C[C@@H](S/C=C\\Cl)C(=O)OC", "relative_enthalpy_kcal_per_mol": 0.0}